Conformers, computed (gas phase, atoms numbered as in the SMILES, hydrogens last, from a machine-learned potential, ±0.4 kJ/mol):

**C#C/C=C\n1nnc(/C(=C\OC)[N+](=O)[O-])n1**

| conformer | shape | ΔE (kJ/mol) |
| --- | --- | --- |
| 1 | C3-C4-N5-N6 172°; N7-C8-C9-C10 -98°; C9-C10-O11-C12 3°; C8-C9-N13-O14 2° | 0.00 |
| 2 | C3-C4-N5-N6 -180°; N7-C8-C9-C10 94°; C9-C10-O11-C12 178°; C8-C9-N13-O14 -2° | 0.97 |
| 3 | C3-C4-N5-N6 -4°; N7-C8-C9-C10 79°; C9-C10-O11-C12 0°; C8-C9-N13-O14 -178° | 2.73 |
| 4 | C3-C4-N5-N6 -1°; N7-C8-C9-C10 64°; C9-C10-O11-C12 -179°; C8-C9-N13-O14 -176° | 3.30 |
| 5 | C3-C4-N5-N6 4°; N7-C8-C9-C10 96°; C9-C10-O11-C12 -180°; C8-C9-N13-O14 -3° | 3.63 |

**C1C[C@@H]2C[C@@H]3OCC[C@@H]3[C@H]2O1**

| conformer | shape | ΔE (kJ/mol) |
| --- | --- | --- |
| 1 | differs in other angles | 0.00 |
| 2 | differs in other angles | 1.66 |

**C1C[C@@H]2C[C@H]3OCC[C@@H]3[C@@H]2O1**

| conformer | shape | ΔE (kJ/mol) |
| --- | --- | --- |
| 1 | differs in other angles | 0.00 |
| 2 | differs in other angles | 4.46 |

**N#C[C@@H](CC(F)(F)F)c1ccc(Cl)cc1**

| conformer | shape | ΔE (kJ/mol) |
| --- | --- | --- |
| 1 | C2-C3-C4-C5 -172°; C3-C4-C5-F6 50°; C2-C3-C9-C10 135° | 0.00 |
| 2 | C2-C3-C4-C5 -73°; C3-C4-C5-F6 62°; C2-C3-C9-C10 154° | 0.31 |
| 3 | C2-C3-C4-C5 72°; C3-C4-C5-F6 -49°; C2-C3-C9-C10 -25° | 6.15 |